## Computed geometry and vibrations (isolated molecules, Å, at the energy minimum)

### N#CC[C@@](N)(C#N)C(F)F, C5H5F2N3

15
N#CC[C@@](N)(C#N)C(F)F C5H5F2N3
N 1.641 1.119 -2.527
F -1.098 -2.003 0.785
C -1.502 0.434 -0.621
C -0.286 0.128 0.151
C -0.682 -0.821 1.287
F 0.419 -1.064 2.040
N -2.452 0.658 -1.239
C 0.737 -0.588 -0.765
H 1.565 -0.938 -0.150
H -1.457 -0.397 1.920
C 1.249 0.339 -1.770
N 0.182 1.347 0.778
H 1.043 1.170 1.280
H 0.282 -1.448 -1.252
H 0.360 2.061 0.084

Harmonic vibrations (cm^-1): 68, 92, 114, 140, 186, 217, 266, 313, 358, 369, 418, 454, 493, 578, 604, 681, 754, 864, 909, 974, 1020, 1129, 1139, 1164, 1185, 1270, 1334, 1362, 1383, 1422, 1478, 1662, 2302, 2304, 3078, 3135, 3138, 3508, 3599
Zero-point energy: 65.0 kcal/mol
Entropy at 298.15 K (vibrations below 60 cm^-1 counted as 60): 411.9 J/(mol K)
Rotational constants (GHz): 1.813, 1.061, 0.882

### COc1ccc([C@@H](C=O)CC(C)C)cc1, C13H18O2

33
COc1ccc([C@@H](C=O)CC(C)C)cc1 C13H18O2
H 2.758 2.150 0.584
H 1.914 -5.713 -0.124
H -2.726 1.865 -2.120
H -1.588 1.102 1.974
C 1.664 -4.760 0.329
C 0.905 0.195 0.094
H -1.746 0.374 -0.385
C -1.897 1.434 -0.161
H -3.182 3.022 -0.871
C 1.511 -1.593 -1.425
H 0.665 -4.816 0.765
C 1.108 -2.089 0.900
H 1.779 -1.946 -2.410
H -0.370 2.109 -1.519
H 1.312 0.449 -2.005
C -2.312 1.560 1.300
H 0.586 -0.410 2.121
H -2.414 2.612 1.577
H -0.723 3.237 -0.236
H -3.934 1.427 -0.910
C -0.594 2.173 -0.452
O 1.715 -3.806 -0.713
C 0.846 -0.735 1.121
H -3.273 1.075 1.472
H 2.388 -4.528 1.112
O 1.939 3.306 -0.840
H 0.455 1.795 1.403
C 1.866 2.443 0.000
C 1.440 -2.518 -0.380
C 1.248 -0.258 -1.186
C 0.613 1.660 0.328
C -2.999 1.964 -1.070
H 1.048 -2.781 1.725

Harmonic vibrations (cm^-1): 30, 39, 54, 59, 90, 131, 135, 172, 204, 229, 239, 256, 266, 282, 331, 373, 400, 420, 427, 448, 485, 553, 559, 642, 672, 718, 742, 823, 826, 847, 847, 880, 930, 934, 948, 974, 981, 989, 1022, 1032, 1076, 1087, 1127, 1157, 1161, 1183, 1197, 1205, 1213, 1222, 1245, 1275, 1290, 1314, 1338, 1350, 1362, 1379, 1399, 1406, 1418, 1422, 1455, 1480, 1483, 1494, 1501, 1507, 1511, 1517, 1518, 1553, 1629, 1663, 1774, 2921, 3022, 3022, 3024, 3026, 3029, 3035, 3079, 3090, 3096, 3102, 3108, 3111, 3160, 3172, 3174, 3207, 3220
Zero-point energy: 178.0 kcal/mol
Entropy at 298.15 K (vibrations below 60 cm^-1 counted as 60): 528.6 J/(mol K)
Rotational constants (GHz): 0.902, 0.327, 0.281